**Calculated bond strengths (gas phase, 298.15 K, some bonds left out, machine-learned potential, ±1.9 kJ/mol)**

C[Si](C)(C)C(=O)C1CC1:

bond	radicals formed	bond dissociation enthalpy (kJ/mol)
C-H	C[Si](C)(C)C(=O)C1[CH]C1 + [H] (hydrogen atom)	457
C-H	C[Si](C)(C)C(=O)[C]1CC1 + [H] (hydrogen atom)	434
C-H	[CH2][Si](C)(C)C(=O)C1CC1 + [H] (hydrogen atom)	421
C-Si	[CH3] (methyl radical) + C[Si](C)C(=O)C1CC1	376
C-C	C[Si](C)(C)[C]=O + [CH]1CC1	361
C-Si	C[Si](C)C + O=[C]C1CC1	322

N#CCC(=O)C1CC1:

bond	radicals formed	bond dissociation enthalpy (kJ/mol)
C-C	[C]#N + [CH2]C(=O)C1CC1	471
C-H	N#CCC(=O)C1[CH]C1 + [H] (hydrogen atom)	459
C-H	N#CCC(=O)[C]1CC1 + [H] (hydrogen atom)	438
C-C	N#CC[C]=O + [CH]1CC1	412
C-H	N#C[CH]C(=O)C1CC1 + [H] (hydrogen atom)	372
C-C	[CH2]C#N + O=[C]C1CC1	316

Nc1ccc(C(=O)C2CC2)cc1:

bond	radicals formed	bond dissociation enthalpy (kJ/mol)
C-H	Nc1[c]cc(C(=O)C2CC2)cc1 + [H] (hydrogen atom)	473
C-H	Nc1c[c]c(C(=O)C2CC2)cc1 + [H] (hydrogen atom)	464
C-H	Nc1ccc(C(=O)C2[CH]C2)cc1 + [H] (hydrogen atom)	457
C-N	[NH2] (amino radical) + O=C(c1cc[c]cc1)C1CC1	443
C-H	Nc1ccc(C(=O)[C]2CC2)cc1 + [H] (hydrogen atom)	439
C-C	Nc1cc[c]cc1 + O=[C]C1CC1	421
C-C	Nc1ccc([C]=O)cc1 + [CH]1CC1	396
N-H	[NH]c1ccc(C(=O)C2CC2)cc1 + [H] (hydrogen atom)	385

O=C(Br)C1CC1:

bond	radicals formed	bond dissociation enthalpy (kJ/mol)
C-H	O=C(Br)C1[CH]C1 + [H] (hydrogen atom)	459
C-H	O=C(Br)[C]1CC1 + [H] (hydrogen atom)	446
C-Br	O=[C]C1CC1 + [Br] (bromine atom)	291

O=C(C(F)F)C1CC1:

bond	radicals formed	bond dissociation enthalpy (kJ/mol)
C-H	O=C(C(F)F)C1[CH]C1 + [H] (hydrogen atom)	459
C-F	O=C([CH]F)C1CC1 + [F] (fluorine atom)	453
C-H	O=C([C]1CC1)C(F)F + [H] (hydrogen atom)	439
C-C	O=[C]C(F)F + [CH]1CC1	416
C-H	O=C([C](F)F)C1CC1 + [H] (hydrogen atom)	395
C-C	O=[C]C1CC1 + F[CH]F	348

O=C(C1CC1)C1CO1:

bond	radicals formed	bond dissociation enthalpy (kJ/mol)
C-H	O=C(C1[CH]C1)C1CO1 + [H] (hydrogen atom)	458
C-H	O=C([C]1CC1)C1CO1 + [H] (hydrogen atom)	443
C-H	O=C(C1CC1)C1[CH]O1 + [H] (hydrogen atom)	435
C-H	O=C([C]1CO1)C1CC1 + [H] (hydrogen atom)	411
C-C	O=[C]C1CO1 + [CH]1CC1	410
C-C	O=[C]C1CC1 + [CH]1CO1	375

O=C(CCO)C1CC1:

bond	radicals formed	bond dissociation enthalpy (kJ/mol)
C-H	O=C(CCO)C1[CH]C1 + [H] (hydrogen atom)	458
O-H	[O]CCC(=O)C1CC1 + [H] (hydrogen atom)	451
C-H	O=C(CCO)[C]1CC1 + [H] (hydrogen atom)	443
C-C	O=[C]CCO + [CH]1CC1	407
C-O	[CH2]CC(=O)C1CC1 + [OH] (hydroxyl radical)	403
C-H	O=C(C[CH]O)C1CC1 + [H] (hydrogen atom)	397
C-H	O=C([CH]CO)C1CC1 + [H] (hydrogen atom)	393
C-C	O=[C]C1CC1 + [CH2]CO	366
C-C	[CH2]C(=O)C1CC1 + [CH2]O	350

O=C(CCl)C1CC1:

bond	radicals formed	bond dissociation enthalpy (kJ/mol)
C-H	O=C(CCl)C1[CH]C1 + [H] (hydrogen atom)	458
C-H	O=C(CCl)[C]1CC1 + [H] (hydrogen atom)	441
C-C	O=[C]CCl + [CH]1CC1	401
C-H	O=C([CH]Cl)C1CC1 + [H] (hydrogen atom)	375
C-C	O=[C]C1CC1 + [CH2]Cl	336
C-Cl	[CH2]C(=O)C1CC1 + [Cl] (chlorine atom)	318